Calculated deprotonation enthalpies of COC(=O)COCc1ccccc1 (gas phase, 298.15 K, machine-learned potential, ±0.6 kcal/mol)

ion formed: atom | deprotonation enthalpy (kcal/mol)
- COC(=O)[CH-]OCc1ccccc1: C | 367.5